**Conformers, computed (gas phase, atoms numbered as in the SMILES, hydrogens last, machine-learned potential, ±0.4 kJ/mol)**

**COCCC(=C=O)C(N)=O**

conformer: shape | energy above the lowest (kJ/mol)
1: C1-O2-C3-C4 176°; O2-C3-C4-C5 -69°; C3-C4-C5-C6 -102°; C4-C5-C8-N9 -7°; C5-C8-N9-H18 -30°; hydrogen bond N9-H···O2 1.99 Å | 0.00
2: C1-O2-C3-C4 173°; O2-C3-C4-C5 -58°; C3-C4-C5-C6 45°; C4-C5-C8-N9 -174°; C5-C8-N9-H18 -11° | 2.75
3: C1-O2-C3-C4 -177°; O2-C3-C4-C5 179°; C3-C4-C5-C6 99°; C4-C5-C8-N9 -176°; C5-C8-N9-H18 25° | 9.39
4: C1-O2-C3-C4 -77°; O2-C3-C4-C5 -62°; C3-C4-C5-C6 91°; C4-C5-C8-N9 174°; C5-C8-N9-H18 -171° | 10.62

**CCC/C=C/CC#N**

1: C1-C2-C3-C4 64°; C2-C3-C4-C5 -119°; C4-C5-C6-C7 0° | 0.00
2: C1-C2-C3-C4 64°; C2-C3-C4-C5 115°; C4-C5-C6-C7 0° | 1.86
3: C1-C2-C3-C4 -180°; C2-C3-C4-C5 117°; C4-C5-C6-C7 121° | 2.38
4: C1-C2-C3-C4 179°; C2-C3-C4-C5 118°; C4-C5-C6-C7 -122° | 2.54
5: C1-C2-C3-C4 -65°; C2-C3-C4-C5 120°; C4-C5-C6-C7 -122° | 2.93

**CCC/C=C\CC#N**

1: C1-C2-C3-C4 69°; C2-C3-C4-C5 -106°; C4-C5-C6-C7 117° | 0.00
2: C1-C2-C3-C4 69°; C2-C3-C4-C5 -110°; C4-C5-C6-C7 -120° | 1.11
3: C1-C2-C3-C4 177°; C2-C3-C4-C5 109°; C4-C5-C6-C7 -123° | 1.45
4: C1-C2-C3-C4 176°; C2-C3-C4-C5 113°; C4-C5-C6-C7 120° | 1.70
5: C1-C2-C3-C4 61°; C2-C3-C4-C5 102°; C4-C5-C6-C7 114° | 4.13